Calculated reaction energies (gas phase, 298.15 K, ±0.03 eV):

reaction	type	reaction enthalpy (eV)	ΔG (eV)
COC(=O)c1nc(O)cc(S)c1Cl + Cl (hydrogen chloride) -> COC(=O)c1cc(S)cc(O)n1 + ClCl (chlorine)	reverse of the chlorination of the aromatic ring	1.004	0.982
CC(=O)OC(CCl)CC(C)(C)C + Cl (hydrogen chloride) -> CC(=O)OC(C)CC(C)(C)C + ClCl (chlorine)	reverse of the chlorination of a saturated carbon	1.187	1.158
O=S(=O)(CCl)c1ccc(F)nc1 + Cl (hydrogen chloride) -> CS(=O)(=O)c1ccc(F)nc1 + ClCl (chlorine)	reverse of the chlorination of a saturated carbon	1.001	0.973
FC(F)(F)Oc1cc(Cl)on1 + Cl (hydrogen chloride) -> FC(F)(F)Oc1ccon1 + ClCl (chlorine)	reverse of the chlorination of the aromatic ring	1.109	1.083
CC (ethane) + CC(C)CC(N)=O -> CCC(C)CC(N)=O + C (methane)	reverse of the exchange of groups with methane	-0.093	-0.065
C#Cc1nc([N+](=O)[O-])co1 + O (water) -> C#Cc1ncco1 + O[N+](=O)[O-] (nitric acid)	reverse of the nitration of the aromatic ring with nitric acid	1.027	0.978
Clc1coc(C2CCC(Cl)C2)c1 + Cl (hydrogen chloride) -> ClC1CCC(c2ccco2)C1 + ClCl (chlorine)	reverse of the chlorination of the aromatic ring	1.134	1.104
COC(=O)C(O)C(O)CC(C)(C)Br -> C=C(C)CC(O)C(O)C(=O)OC + Br (hydrogen bromide)	reverse of the addition of hydrogen bromide to the C=C bond	0.850	0.341